Geometry and vibrations, calculated (isolated molecules, Å, at the energy minimum):

**C=C(/C=C\B(O)O)N(C)C, C6H12BNO2**

Frequencies (harmonic, cm-1): 39, 71, 82, 176, 192, 205, 240, 261, 278, 343, 391, 430, 460, 487, 532, 588, 659, 691, 717, 751, 764, 812, 836, 848, 937, 1031, 1039, 1040, 1083, 1099, 1127, 1175, 1197, 1224, 1283, 1325, 1393, 1428, 1434, 1451, 1462, 1483, 1494, 1502, 1514, 1533, 1643, 1670, 2979, 2987, 3091, 3096, 3123, 3137, 3149, 3154, 3172, 3266, 3713, 3853
Zero-point energy: 5.030 eV
Entropy at 298.15 K (vibrations below 60 cm^-1 counted as 60): 432.1 J/(mol K)
Rotational constants (GHz): 2.460, 0.730, 0.687

22
C=C(/C=C\B(O)O)N(C)C C6H12BNO2
O -0.75 -2.28 3.16
N 0.74 0.90 -1.11
O -1.39 -1.98 0.93
C 1.96 0.15 -0.87
C 0.36 0.92 -2.50
C 0.14 0.82 1.23
C -0.29 0.76 -0.18
B -0.80 -1.49 2.05
H 0.26 0.15 3.18
H -1.18 -3.13 3.00
H 2.76 0.57 -1.48
H 2.25 0.23 0.18
H -2.33 0.76 0.28
H 1.24 1.14 -3.10
H 1.84 -0.91 -1.11
H -1.42 -1.32 0.22
H -0.07 -0.03 -2.84
C -0.12 -0.08 2.19
H -1.95 0.70 -1.53
H -0.38 1.71 -2.68
C -1.60 0.71 -0.51
H 0.73 1.70 1.48

**COC(=O)C(=O)NNc1cc(/N=C/[C@@H]2C[C@@]2(Cl)C(C)=O)ncn1, C13H14ClN5O4**

Frequencies (harmonic, cm-1): 11, 15, 29, 36, 40, 50, 52, 60, 92, 127, 143, 158, 161, 183, 188, 204, 226, 243, 265, 282, 293, 326, 350, 353, 382, 402, 431, 455, 481, 492, 507, 535, 536, 552, 595, 605, 617, 660, 709, 722, 791, 814, 834, 838, 851, 867, 879, 891, 933, 955, 990, 995, 999, 1005, 1015, 1017, 1052, 1073, 1091, 1148, 1157, 1177, 1186, 1207, 1223, 1234, 1246, 1262, 1279, 1313, 1346, 1349, 1355, 1398, 1408, 1448, 1467, 1469, 1476, 1480, 1481, 1499, 1505, 1518, 1542, 1615, 1639, 1690, 1761, 1777, 1797, 3054, 3071, 3098, 3125, 3149, 3156, 3173, 3188, 3195, 3200, 3234, 3254, 3555, 3633
Zero-point energy: 7.501 eV
Entropy at 298.15 K (vibrations below 60 cm^-1 counted as 60): 673.0 J/(mol K)
Rotational constants (GHz): 0.377, 0.087, 0.076

37
COC(=O)C(=O)NNc1cc(/N=C/[C@@H]2C[C@@]2(Cl)C(C)=O)ncn1 C13H14ClN5O4
H -2.73 2.56 2.84
H -0.37 -6.51 2.54
O -0.96 -5.57 -0.34
H 2.74 3.35 -0.07
N -0.97 -0.66 0.36
H -3.56 -3.38 1.52
H 0.95 -5.44 2.09
C -1.49 -4.12 1.41
O 3.51 3.35 -2.20
C -1.58 -1.57 1.02
H 2.44 4.13 -5.64
O 1.96 4.01 -3.69
N -1.99 1.00 1.73
H 0.82 1.18 -0.10
C -0.01 2.77 1.13
C 1.30 3.91 -1.43
C -1.93 2.25 2.19
N 0.98 3.72 0.93
Cl -1.24 -3.82 3.13
C -1.65 -2.93 0.48
H 0.63 4.66 1.07
C 2.94 3.85 -4.73
C -2.83 -3.79 0.83
H -3.19 -4.47 0.07
C -0.99 0.64 0.92
N -1.00 3.16 1.94
H 0.61 -6.88 1.09
N 1.77 3.59 -0.19
C 0.04 1.50 0.57
C 0.17 -6.09 1.69
O 0.18 4.28 -1.66
H -2.07 -1.36 1.97
H -1.21 -3.07 -0.50
C -0.76 -5.30 0.82
H 3.80 4.50 -4.54
H 3.28 2.82 -4.77
C 2.40 3.72 -2.48

**COC(=O)C(=O)NNc1cc(/N=C/[C@@H]2C[C@]2(Cl)C(C)=O)ncn1, C13H14ClN5O4**

Frequencies (harmonic, cm-1): 10, 16, 28, 36, 43, 51, 52, 66, 92, 132, 145, 158, 164, 178, 189, 203, 219, 243, 255, 278, 293, 317, 352, 353, 394, 414, 420, 456, 464, 489, 503, 521, 539, 550, 607, 609, 629, 659, 710, 724, 791, 815, 831, 837, 838, 862, 876, 889, 933, 965, 991, 996, 1002, 1010, 1016, 1023, 1052, 1067, 1090, 1147, 1148, 1177, 1186, 1205, 1212, 1223, 1245, 1262, 1312, 1325, 1336, 1348, 1355, 1396, 1405, 1447, 1469, 1469, 1476, 1480, 1481, 1499, 1505, 1518, 1541, 1614, 1639, 1684, 1760, 1777, 1797, 3053, 3071, 3118, 3126, 3150, 3156, 3171, 3189, 3194, 3196, 3233, 3257, 3553, 3632
Zero-point energy: 7.500 eV
Entropy at 298.15 K (vibrations below 60 cm^-1 counted as 60): 672.4 J/(mol K)
Rotational constants (GHz): 0.377, 0.088, 0.078

37
COC(=O)C(=O)NNc1cc(/N=C/[C@@H]2C[C@]2(Cl)C(C)=O)ncn1 C13H14ClN5O4
C -1.35 1.78 -1.52
C -0.99 0.62 0.50
H -1.87 2.55 -3.28
C -0.66 0.79 -0.83
N -0.33 -0.38 1.22
Cl 2.71 -2.05 4.60
H -0.75 -3.59 -6.44
H 3.23 2.03 4.63
H -0.06 -2.39 5.17
N -2.29 2.53 -0.95
O 0.83 1.33 4.83
H 0.46 1.33 -3.96
H 3.72 0.52 5.43
N -1.94 1.36 1.10
C 0.39 -1.26 3.31
C -0.27 -0.79 -4.99
C -0.12 -2.73 -6.23
H -0.64 -0.64 5.16
O -0.90 -1.88 -5.38
C -1.16 0.08 -4.09
C 0.02 -1.39 4.76
O -2.32 -0.16 -3.83
C -0.23 -0.21 2.49
H 0.79 -3.04 -5.72
H -0.61 0.68 2.98
H 3.64 0.58 3.68
H 0.14 -2.21 -7.15
C -2.53 2.27 0.34
H -3.30 2.87 0.81
N -0.47 1.16 -3.63
C 1.39 -0.91 4.41
N -1.08 2.11 -2.84
H 0.64 -2.16 2.77
C 1.73 0.54 4.64
C 3.17 0.95 4.59
H 0.09 0.16 -1.29
O 0.86 -0.47 -5.28

**C=C/C=C(\C(=O)CC#N)[N+](=O)[O-], C7H6N2O3**

Frequencies (harmonic, cm-1): 32, 63, 70, 108, 129, 154, 205, 226, 270, 348, 357, 383, 425, 445, 500, 551, 637, 695, 714, 778, 813, 938, 960, 971, 978, 984, 1029, 1044, 1160, 1223, 1239, 1312, 1325, 1362, 1378, 1447, 1464, 1588, 1639, 1680, 1757, 2302, 3087, 3144, 3154, 3180, 3218, 3255
Zero-point energy: 3.392 eV
Entropy at 298.15 K (vibrations below 60 cm^-1 counted as 60): 452.1 J/(mol K)
Rotational constants (GHz): 1.223, 0.736, 0.610

18
C=C/C=C(\C(=O)CC#N)[N+](=O)[O-] C7H6N2O3
C 3.36 0.11 0.45
N -1.02 1.35 -1.12
H 4.12 -0.54 0.85
C 1.11 0.59 -0.30
C 2.11 -0.32 0.23
C -2.23 -1.08 0.30
H -2.95 -1.06 -0.52
C -0.82 -1.03 -0.29
H -2.31 -2.04 0.82
H 3.65 1.13 0.22
O -0.61 2.50 -1.12
C -2.50 0.02 1.22
H 1.41 1.61 -0.50
N -2.66 0.89 1.95
C -0.18 0.29 -0.55
O -0.22 -2.05 -0.49
H 1.83 -1.34 0.44
O -2.08 0.97 -1.60